Calculated geometry (isolated molecules, Å, at the energy minimum)

31
C12H15FO3
H -0.0559 3.1483 -0.3740
H -1.3884 2.8415 1.6907
O -3.0861 2.1621 0.7173
C -1.8929 2.9174 0.7224
O -1.5853 0.0278 1.9346
H -2.8806 1.3127 1.1254
C -0.5162 1.0599 -0.3350
C 2.0077 -1.1836 -0.8693
C 0.4020 0.6621 -1.4813
C 0.5602 -0.0891 3.0081
F 1.7633 -4.7753 -1.1068
H 2.6995 -0.4302 -0.5174
H -2.1790 3.9593 0.5878
C 0.7892 -0.7897 -1.4191
H -0.4493 -3.8960 -2.1008
H 1.2920 1.2930 -1.4535
H 0.0097 -0.4491 3.8694
H 3.2913 -2.8438 -0.3403
H 1.2447 -0.8589 2.6551
C -0.9447 2.5118 -0.3968
H -1.0439 -1.4891 -2.2912
C 2.3484 -2.5280 -0.7613
C 1.4452 -3.4736 -1.2093
C -0.3970 0.2492 1.9069
H -0.1205 0.8737 -2.4157
H 1.1502 0.7860 3.2697
H -1.4463 2.6709 -1.3534
C -0.0925 -1.7760 -1.8617
O 0.2391 0.8226 0.8777
H -1.3898 0.4093 -0.3173
C 0.2259 -3.1252 -1.7608
SMILES: CC(=O)O[C@@H](CCO)Cc1ccc(F)cc1